Computed reaction enthalpies from bond strengths (isolated molecules, 298.15 K, bond dissociation enthalpies in kJ/mol, from a machine-learned potential, ±2 kJ/mol)

CC(=O)Oc1cc(C)on1 + N (ammonia) → CC(=O)ON + Cc1ccno1
Broken: O-C in CC(=O)Oc1cc(C)on1 428, N-H in N (ammonia) 449
Formed: O-N in CC(=O)ON 238, C-H in Cc1ccno1 488
ΔH = 877 - 726 = 151 kJ/mol